## Computed conformers of CN(C)[C@H]1C[C@@H](C(=O)O)C[C@H](S(=O)(=O)c2cc[nH]c2N)N1 (gas phase, atoms numbered as in the SMILES, hydrogens last, ±0.1 kcal/mol)

conformer	shape	energy above the lowest (kcal/mol)
1	C1-N2-C4-C5 79°; C5-C6-C7-O8 -3°; C6-C7-O9-H32 179°; C10-C11-S12-O13 -59°; C11-S12-C15-C16 -73°; N2 on C4 equatorial; C7 on C6 equatorial; S12 on C11 axial; hydrogen bond N20-H···O13 2.05 Å	0.00
2	C1-N2-C4-C5 -50°; C5-C6-C7-O8 4°; C6-C7-O9-H32 -179°; C10-C11-S12-O13 -164°; C11-S12-C15-C16 85°; N2 on C4 equatorial; C7 on C6 equatorial; S12 on C11 axial; hydrogen bond N20-H···O13 2.09 Å	0.22
3	C1-N2-C4-C5 169°; C5-C6-C7-O8 4°; C6-C7-O9-H32 180°; C10-C11-S12-O13 -180°; C11-S12-C15-C16 -88°; N2 on C4 equatorial; C7 on C6 equatorial; S12 on C11 axial; hydrogen bond N20-H···O13 2.09 Å	0.43
4	C1-N2-C4-C5 -51°; C5-C6-C7-O8 11°; C6-C7-O9-H32 -178°; C10-C11-S12-O13 74°; C11-S12-C15-C16 -86°; N2 on C4 equatorial; C7 on C6 equatorial; S12 on C11 axial; hydrogen bond N20-H···O13 2.07 Å	0.96